**Effects of one substituent (calculated, gas phase, 298.15 K, ±0.02 eV)**

Addition of methanol to the carbonyl group with CO

substituent	molecule	product	reaction enthalpy (eV)
4-pyridyl	CN(C)C(CC=O)Cc1ccncc1	COC(O)CC(Cc1ccncc1)N(C)C	-0.675
cyano	CN(C)C(CC#N)CC=O	COC(O)CC(CC#N)N(C)C	-0.666
4-methylphenyl	Cc1ccc(CC(CC=O)N(C)C)cc1	COC(O)CC(Cc1ccc(C)cc1)N(C)C	-0.602
H	CC(CC=O)N(C)C	COC(O)CC(C)N(C)C	-0.590
nitro	CN(C)C(CC=O)C[N+](=O)[O-]	COC(O)CC(C[N+](=O)[O-])N(C)C	-0.546
acetamido	CC(=O)NCC(CC=O)N(C)C	COC(O)CC(CNC(C)=O)N(C)C	-0.522

Bond dissociation enthalpy

substituent	molecule	product	bond dissociation enthalpy (eV)
H	CNc1cccc(O)c1	CNc1c[c]cc(O)c1 + [H]	4.867
ethyl	CCCNc1cccc(O)c1	CCCNc1c[c]cc(O)c1 + [H]	4.874
tert-butyl	CC(C)(C)CNc1cccc(O)c1	CC(C)(C)CNc1c[c]cc(O)c1 + [H]	4.875
hydroxymethyl	OCCNc1cccc(O)c1	OCCNc1c[c]cc(O)c1 + [H]	4.876
benzyl	Oc1cccc(NCCc2ccccc2)c1	Oc1c[c]cc(NCCc2ccccc2)c1 + [H]	4.876
dimethylamino	CN(C)CNc1cccc(O)c1	CN(C)CNc1c[c]cc(O)c1 + [H]	4.877
phenyl	Oc1cccc(NCc2ccccc2)c1	Oc1c[c]cc(NCc2ccccc2)c1 + [H]	4.877
amino	NCNc1cccc(O)c1	NCNc1c[c]cc(O)c1 + [H]	4.878
methoxy	COCNc1cccc(O)c1	COCNc1c[c]cc(O)c1 + [H]	4.878
carboxy	O=C(O)CNc1cccc(O)c1	O=C(O)CNc1c[c]cc(O)c1 + [H]	4.880
vinyl	C=CCNc1cccc(O)c1	C=CCNc1c[c]cc(O)c1 + [H]	4.881
formyl	O=CCNc1cccc(O)c1	O=CCNc1c[c]cc(O)c1 + [H]	4.881
ethynyl	C#CCNc1cccc(O)c1	C#CCNc1c[c]cc(O)c1 + [H]	4.881
hydroxy	OCNc1cccc(O)c1	OCNc1c[c]cc(O)c1 + [H]	4.883
mercapto	Oc1cccc(NCS)c1	Oc1c[c]cc(NCS)c1 + [H]	4.884
carbamoyl	NC(=O)CNc1cccc(O)c1	NC(=O)CNc1c[c]cc(O)c1 + [H]	4.887
trifluoromethyl	Oc1cccc(NCC(F)(F)F)c1	Oc1c[c]cc(NCC(F)(F)F)c1 + [H]	4.888
chloro	Oc1cccc(NCCl)c1	Oc1c[c]cc(NCCl)c1 + [H]	4.889
methylsulfonyl	CS(=O)(=O)CNc1cccc(O)c1	CS(=O)(=O)CNc1c[c]cc(O)c1 + [H]	4.891
bromo	Oc1cccc(NCBr)c1	Oc1c[c]cc(NCBr)c1 + [H]	4.895

substituent	molecule	product	bond dissociation enthalpy (eV)
bromo	O=C(O)CCCCCBr	O=C(O)CCC[CH]CBr + [H]	4.170
methylsulfonyl	CS(=O)(=O)CCCCCC(=O)O	CS(=O)(=O)C[CH]CCCC(=O)O + [H]	4.175
methylthio	CSCCCCCC(=O)O	CSC[CH]CCCC(=O)O + [H]	4.189
carboxy	O=C(O)CCCCCC(=O)O	O=C(O)C[CH]CCCC(=O)O + [H]	4.212
hydroxy	O=C(O)CCCCCO	O=C(O)CCC[CH]CO + [H]	4.216
mercapto	O=C(O)CCCCCS	O=C(O)CCC[CH]CS + [H]	4.237
acetamido	CC(=O)NCCCCCC(=O)O	CC(=O)NC[CH]CCCC(=O)O + [H]	4.242
acetoxy	CC(=O)OCCCCCC(=O)O	CC(=O)OC[CH]CCCC(=O)O + [H]	4.252
aminomethyl	NCCCCCCC(=O)O	NCC[CH]CCCC(=O)O + [H]	4.268
tert-butyl	CC(C)(C)CCCCCC(=O)O	CC(C)(C)C[CH]CCCC(=O)O + [H]	4.271
isopropyl	CC(C)CCCCCC(=O)O	CC(C)C[CH]CCCC(=O)O + [H]	4.274
ethyl	CCCCCCCC(=O)O	CCC[CH]CCCC(=O)O + [H]	4.283
benzyl	O=C(O)CCCCCCc1ccccc1	O=C(O)CCC[CH]CCc1ccccc1 + [H]	4.283
fluoro	O=C(O)CCCCCF	O=C(O)CCC[CH]CF + [H]	4.291
H	CCCCCC(=O)O	C[CH]CCCC(=O)O + [H]	4.291
methoxycarbonyl	COC(=O)CCCCCC(=O)O	COC(=O)C[CH]CCCC(=O)O + [H]	4.313
acetyl	CC(=O)CCCCCC(=O)O	CC(=O)C[CH]CCCC(=O)O + [H]	4.331
ethynyl	C#CCCCCCC(=O)O	C#CC[CH]CCCC(=O)O + [H]	4.341
nitro	O=C(O)CCCCC[N+](=O)[O-]	O=C(O)CCC[CH]C[N+](=O)[O-] + [H]	4.347
cyano	N#CCCCCCC(=O)O	N#CC[CH]CCCC(=O)O + [H]	4.356